Torsional profiles (calculated, isolated molecules, the rest relaxed at each angle, atoms numbered as in the SMILES, hydrogens last, ±0.1 kcal/mol):

c1coc(C2=NNCC2)c1

O3-C4-C5-N6 angle (degrees)	energy (kcal/mol)
0	0.7
15	1.0
30	2.0
45	3.4
60	4.9
75	5.7
90	5.7
105	4.8
120	3.4
135	1.9
150	0.8
165	0.1
180	0.0
195	0.1
210	0.8
225	1.9
240	3.4
255	4.8
270	5.7
285	5.7
300	4.9
315	3.4
330	2.0
345	1.0

N#C[C@@H]1C(=O)N[C@@H]1C(=O)O

N6-C7-C8-O9 angle (degrees)	energy (kcal/mol)
0	0.0
15	0.4
30	1.3
45	2.7
60	4.1
75	4.6
90	4.2
105	3.4
120	2.5
135	1.7
150	1.1
165	1.0
180	1.3
195	1.8
210	2.5
225	3.2
240	3.9
255	4.4
270	4.4
285	3.9
300	3.0
315	2.0
330	1.0
345	0.3